Bond dissociation enthalpies, computed (gas phase, 298.15 K, ±0.5 kcal/mol)

**Cc1nccc(NO)n1**

| bond | radicals formed | bond dissociation enthalpy (kcal/mol) |
| --- | --- | --- |
| C-H | Cc1nc[c]c(NO)n1 + hydrogen atom, [H] | 115.7 |
| C-H | Cc1n[c]cc(NO)n1 + hydrogen atom, [H] | 106.8 |
| C-C | methyl radical, [CH3] + ONc1ccn[c]n1 | 102.6 |
| C-H | [CH2]c1nccc(NO)n1 + hydrogen atom, [H] | 92.8 |
| C-N | Cc1n[c]ccn1 + [NH]O | 85.6 |
| N-H | Cc1nccc([N]O)n1 + hydrogen atom, [H] | 78.0 |
| O-H | Cc1nccc(N[O])n1 + hydrogen atom, [H] | 73.6 |
| N-O | Cc1nccc([NH])n1 + hydroxyl radical, [OH] | 57.5 |

**Cc1nccc(OC(F)(F)F)c1C(F)(F)F**

| bond | radicals formed | bond dissociation enthalpy (kcal/mol) |
| --- | --- | --- |
| C-F | Cc1nccc(O[C](F)F)c1C(F)(F)F + fluorine atom, [F] | 125.9 |
| C-F | Cc1nccc(OC(F)(F)F)c1[C](F)F + fluorine atom, [F] | 117.6 |
| C-H | Cc1nc[c]c(OC(F)(F)F)c1C(F)(F)F + hydrogen atom, [H] | 114.6 |
| C-H | Cc1n[c]cc(OC(F)(F)F)c1C(F)(F)F + hydrogen atom, [H] | 106.8 |
| C-O | Cc1ncc[c]c1C(F)(F)F + [O]C(F)(F)F | 104.8 |
| C-C | Cc1[c]c(OC(F)(F)F)ccn1 + F[C](F)F | 103.7 |
| C-C | methyl radical, [CH3] + FC(F)(F)Oc1ccn[c]c1C(F)(F)F | 97.9 |
| C-H | [CH2]c1nccc(OC(F)(F)F)c1C(F)(F)F + hydrogen atom, [H] | 91.7 |
| C-O | Cc1nccc([O])c1C(F)(F)F + F[C](F)F | 85.7 |

**Cc1nccn1C(C)C**

| bond | radicals formed | bond dissociation enthalpy (kcal/mol) |
| --- | --- | --- |
| C-H | Cc1nc[c]n1C(C)C + hydrogen atom, [H] | 119.1 |
| C-H | Cc1n[c]cn1C(C)C + hydrogen atom, [H] | 117.0 |
| C-C | methyl radical, [CH3] + CC(C)n1[c]ncc1 | 109.4 |
| C-H | [CH2]C(C)n1ccnc1C + hydrogen atom, [H] | 102.3 |
| C-H | C[C](C)n1ccnc1C + hydrogen atom, [H] | 96.1 |
| C-H | [CH2]c1nccn1C(C)C + hydrogen atom, [H] | 89.9 |
| C-C | C[CH]n1ccnc1C + methyl radical, [CH3] | 82.8 |
| C-N | CC1=NC=C[N]1 + isopropyl radical, C[CH]C | 78.2 |

**Cc1nccn1C(C)C12OCC1CCCCS2**

| bond | radicals formed | bond dissociation enthalpy (kcal/mol) |
| --- | --- | --- |
| C-H | Cc1nc[c]n1C(C)C12OCC1CCCCS2 + hydrogen atom, [H] | 120.1 |
| C-H | Cc1n[c]cn1C(C)C12OCC1CCCCS2 + hydrogen atom, [H] | 117.3 |
| C-C | methyl radical, [CH3] + CC(n1[c]ncc1)C12OCC1CCCCS2 | 108.8 |
| C-H | [CH2]C(n1ccnc1C)C12OCC1CCCCS2 + hydrogen atom, [H] | 103.0 |
| C-H | C[C](n1ccnc1C)C12OCC1CCCCS2 + hydrogen atom, [H] | 97.5 |
| C-H | Cc1nccn1C(C)C12OCC1CC[CH]CS2 + hydrogen atom, [H] | 97.5 |
| C-H | Cc1nccn1C(C)C12OCC1C[CH]CCS2 + hydrogen atom, [H] | 97.4 |
| C-H | Cc1nccn1C(C)C12OCC1[CH]CCCS2 + hydrogen atom, [H] | 96.4 |
| C-H | Cc1nccn1C(C)C12O[CH]C1CCCCS2 + hydrogen atom, [H] | 96.1 |
| C-H | Cc1nccn1C(C)C12OC[C]1CCCCS2 + hydrogen atom, [H] | 95.8 |
| C-H | Cc1nccn1C(C)C12OCC1CCC[CH]S2 + hydrogen atom, [H] | 94.9 |
| C-H | [CH2]c1nccn1C(C)C12OCC1CCCCS2 + hydrogen atom, [H] | 90.6 |
| C-C | Cc1nccn1[CH]C12OCC1CCCCS2 + methyl radical, [CH3] | 85.5 |
| C-N | CC1=NC=C[N]1 + C[CH]C12OCC1CCCCS2 | 79.1 |
| C-C | C[CH]n1ccnc1C + C1CCC2CO[C]2SC1 | 77.5 |

**Cc1nccnc1C(=O)C(F)(F)F**

| bond | radicals formed | bond dissociation enthalpy (kcal/mol) |
| --- | --- | --- |
| C-F | Cc1nccnc1C(=O)[C](F)F + fluorine atom, [F] | 116.2 |
| C-H | Cc1nc[c]nc1C(=O)C(F)(F)F + hydrogen atom, [H] | 108.6 |
| C-H | Cc1n[c]cnc1C(=O)C(F)(F)F + hydrogen atom, [H] | 107.4 |
| C-C | methyl radical, [CH3] + O=C(c1[c]nccn1)C(F)(F)F | 101.5 |
| C-C | Cc1[c]nccn1 + O=[C]C(F)(F)F | 92.6 |
| C-H | [CH2]c1nccnc1C(=O)C(F)(F)F + hydrogen atom, [H] | 90.9 |
| C-C | Cc1nccnc1[C]=O + F[C](F)F | 84.1 |

**Cc1nccnc1NN**

| bond | radicals formed | bond dissociation enthalpy (kcal/mol) |
| --- | --- | --- |
| C-H | Cc1n[c]cnc1NN + hydrogen atom, [H] | 109.6 |
| C-H | Cc1nc[c]nc1NN + hydrogen atom, [H] | 108.4 |
| C-C | methyl radical, [CH3] + NNc1[c]nccn1 | 99.2 |
| C-H | [CH2]c1nccnc1NN + hydrogen atom, [H] | 89.8 |
| C-N | Cc1[c]nccn1 + [NH]N | 85.4 |
| N-H | Cc1nccnc1N[NH] + hydrogen atom, [H] | 81.2 |
| N-H | Cc1nccnc1[N]N + hydrogen atom, [H] | 74.1 |
| N-N | Cc1nccnc1[NH] + amino radical, [NH2] | 57.9 |